# Conformers, computed (isolated molecules, atoms numbered as in the SMILES, hydrogens last, ±0.4 kJ/mol)

## C=C[C@H]1CCCC[C@@H]([Si](C)(C)C)C1

conformer: shape | ΔE (kJ/mol)
- 1: C1-C2-C3-C4 116°; C7-C8-Si9-C10 -48° | 0.00
- 2: C1-C2-C3-C4 119°; C7-C8-Si9-C10 180° | 1.51
- 3: C1-C2-C3-C4 -126°; C7-C8-Si9-C10 -56° | 3.26
- 4: C1-C2-C3-C4 -1°; C7-C8-Si9-C10 70° | 5.46
- 5: C1-C2-C3-C4 -14°; C7-C8-Si9-C10 58° | 5.98

## CCO[C@H]1CCCC[C@H]1Cc1ccc(Cl)c(B(O)O)c1

- 1: C1-C2-O3-C4 84°; C2-O3-C4-C5 86°; C8-C9-C10-C11 -66°; C9-C10-C11-C12 -76°; C14-C16-B17-O18 179°; O3 on C4 equatorial; C10 on C9 axial | 0.00
- 2: C1-C2-O3-C4 -173°; C2-O3-C4-C5 -26°; C8-C9-C10-C11 -59°; C9-C10-C11-C12 -73°; C14-C16-B17-O18 0°; O3 on C4 equatorial; C10 on C9 axial | 12.40
- 3: C1-C2-O3-C4 -178°; C2-O3-C4-C5 80°; C8-C9-C10-C11 -179°; C9-C10-C11-C12 -112°; C14-C16-B17-O18 178° | 12.51
- 4: C1-C2-O3-C4 84°; C2-O3-C4-C5 80°; C8-C9-C10-C11 -171°; C9-C10-C11-C12 -120°; C14-C16-B17-O18 -2° | 16.00
- 5: C1-C2-O3-C4 -73°; C2-O3-C4-C5 112°; C8-C9-C10-C11 -62°; C9-C10-C11-C12 -76°; C14-C16-B17-O18 -135°; O3 on C4 axial; C10 on C9 equatorial | 16.44

## C[S@](=O)[C@H](F)Cc1ccc(N)cc1

- 1: C1-S2-C4-F5 -67°; S2-C4-C6-C7 57°; C4-C6-C7-C8 -97°; C9-C10-N11-H22 156° | 0.00
- 2: C1-S2-C4-F5 -63°; S2-C4-C6-C7 -172°; C4-C6-C7-C8 -82°; C9-C10-N11-H22 -26° | 1.11
- 3: C1-S2-C4-F5 -63°; S2-C4-C6-C7 -172°; C4-C6-C7-C8 -89°; C9-C10-N11-H22 157° | 1.23
- 4: C1-S2-C4-F5 -149°; S2-C4-C6-C7 -76°; C4-C6-C7-C8 -74°; C9-C10-N11-H22 -27° | 2.56
- 5: C1-S2-C4-F5 30°; S2-C4-C6-C7 59°; C4-C6-C7-C8 -99°; C9-C10-N11-H22 -26° | 6.49